Computed reaction enthalpies from bond strengths (isolated molecules, 298.15 K, bond dissociation enthalpies in kcal/mol, ±0.5 kcal/mol)

CC(=O)NC(=O)NCCO + methane, C -> CCNC(=O)NC(C)=O + methanol, CO; broken C-C in CC(=O)NC(=O)NCCO 82.3, C-H in methane, C 104.7; formed C-C in CCNC(=O)NC(C)=O 83.8, C-H in methanol, CO 96.0; ΔH 187.0 - 179.8 = 7.2 kcal/mol